Relaxed molecules, computed positions (Å). Atoms in no particular order

atom,x (Å),y (Å),z (Å)
H1,3.814,0.890,1.999
C2,-2.546,-1.984,0.827
C3,1.275,2.536,0.385
H4,1.291,1.029,1.826
H5,-3.246,0.683,-0.914
C6,3.829,2.945,1.542
H7,-1.882,-2.640,1.388
H8,1.306,-1.159,-0.964
N9,0.768,3.460,-0.091
C10,-0.268,-0.137,0.039
H11,-2.931,-1.229,1.514
O12,2.123,0.327,0.086
C13,-0.961,-2.510,-1.735
H14,-0.264,-3.164,-1.210
H15,4.804,3.119,1.972
Si16,-1.656,-1.191,-0.611
C17,-2.847,-0.106,-1.552
C18,1.939,1.378,1.015
H19,3.315,3.788,1.100
H20,-3.690,-0.686,-1.930
C21,1.005,-0.359,-0.300
H22,-1.769,-3.133,-2.122
H23,-0.511,0.701,0.684
H24,-3.394,-2.578,0.480
H25,-0.442,-2.077,-2.591
C26,3.290,1.730,1.563
H27,-2.357,0.370,-2.401

Bonds of each atom but hydrogen, with their lengths:
C2: H7 1.089, H11 1.091, Si16 1.868, H24 1.092
C3: N9 1.156, C18 1.476
C6: H15 1.080, H19 1.082, C26 1.329
N9: C3 1.156
C10: Si16 1.860, C21 1.336, H23 1.085
O12: C18 1.415, C21 1.367
C13: H14 1.090, Si16 1.867, H22 1.091, H25 1.091
Si16: C2 1.868, C10 1.860, C13 1.867, C17 1.866
C17: H5 1.090, Si16 1.866, H20 1.091, H27 1.090
C18: C3 1.476, H4 1.095, O12 1.415, C26 1.500
C21: H8 1.082, C10 1.336, O12 1.367
C26: H1 1.082, C6 1.329, C18 1.500

Double bonds: C6=C26, C10=C21
Triple bond: C3#N9

SMILES: C=C[C@@H](C#N)O/C=C/[Si](C)(C)C

Atoms in the order of the SMILES: C6, C26, C18, C3, N9, O12, C21, C10, Si16, C2, C17, C13

---

atom,x (Å),y (Å),z (Å)
C1,0.474,0.823,2.192
H2,2.364,0.094,-3.046
H3,-2.621,1.337,1.283
O4,2.755,1.374,-1.548
H5,-2.691,-0.030,2.393
C6,-0.225,0.407,-0.723
H7,1.153,1.369,-2.874
H8,-0.962,-2.533,0.522
C9,-0.469,-0.504,-1.910
H10,0.313,1.899,2.108
H11,-0.561,-2.267,2.214
H12,0.281,0.542,3.228
H13,-0.868,-1.492,-1.725
Si14,-0.631,-0.115,1.013
H15,1.462,-1.023,-0.981
C16,0.932,-0.221,-1.480
C17,-2.421,0.269,1.379
H18,-0.813,-0.044,-2.826
C19,1.793,0.672,-2.321
H20,1.526,0.623,1.983
H21,0.709,-2.216,0.997
H22,2.287,1.782,-0.816
H23,-0.372,1.460,-0.951
H24,-3.083,-0.256,0.689
C25,-0.330,-1.951,1.195

Bonds of each atom but hydrogen, with their lengths:
C1: H10 1.091, H12 1.091, Si14 1.868, H20 1.091
O4: C19 1.420, H22 0.960
C6: C9 1.516, Si14 1.858, C16 1.519, H23 1.087
C9: C6 1.516, H13 1.081, C16 1.493, H18 1.081
Si14: C1 1.868, C6 1.858, C17 1.867, C25 1.869
C16: C6 1.519, C9 1.493, H15 1.083, C19 1.499
C17: H3 1.091, H5 1.091, Si14 1.867, H24 1.091
C19: H2 1.089, O4 1.420, H7 1.096, C16 1.499
C25: H8 1.091, H11 1.092, Si14 1.869, H21 1.090

SMILES: C[Si](C)(C)[C@@H]1C[C@H]1CO

Atoms in the order of the SMILES: C17, Si14, C1, C25, C6, C9, C16, C19, O4

---

atom,x (Å),y (Å),z (Å)
H1,-3.136,-2.153,-2.099
H2,-0.366,1.969,-0.413
C3,2.504,-1.658,0.232
N4,-1.062,-1.589,-0.766
O5,1.225,3.844,1.856
H6,-2.835,-0.787,-3.194
P7,0.385,2.557,1.534
O8,-0.858,2.406,2.274
C9,1.305,-2.061,-0.352
C10,2.578,-0.492,0.985
H11,3.518,-0.124,1.368
H12,-3.874,-0.568,-1.793
H13,0.728,4.427,2.434
H14,-0.722,0.281,1.014
C15,0.155,-1.322,-0.101
O16,0.272,2.598,-0.028
C17,-2.985,-1.077,-2.157
C18,-1.802,-0.600,-1.356
C19,0.190,-0.234,0.756
O20,1.498,1.444,1.849
H21,-1.268,-2.538,-1.023
H22,1.275,-2.914,-1.016
O23,-1.542,0.589,-1.258
H24,3.404,-2.227,0.046
C25,1.414,0.227,1.212

Bonds of each atom but hydrogen, with their lengths:
C3: C9 1.393, C10 1.390, H24 1.081
N4: C15 1.412, C18 1.369, H21 1.005
O5: P7 1.570, H13 0.960
P7: O5 1.570, O8 1.454, O16 1.567, O20 1.605
O8: P7 1.454
C9: C3 1.393, C15 1.390, H22 1.081
C10: C3 1.390, H11 1.080, C25 1.387
C15: N4 1.412, C9 1.390, C19 1.385
O16: H2 0.975, P7 1.567
C17: H1 1.088, H6 1.087, H12 1.087, C18 1.506
C18: N4 1.369, C17 1.506, O23 1.221
C19: H14 1.079, C15 1.385, C25 1.385
O20: P7 1.605, C25 1.376
O23: C18 1.221
C25: C10 1.387, C19 1.385, O20 1.376

Double bonds: P7=O8, C18=O23
Aromatic bonds: C3:C9, C3:C10, C9:C15, C10:C25, C15:C19, C19:C25

SMILES: CC(=O)Nc1cccc(OP(=O)(O)O)c1

Atoms in the order of the SMILES: C17, C18, O23, N4, C15, C9, C3, C10, C25, O20, P7, O8, O16, O5, C19

---

atom,x (Å),y (Å),z (Å)
C1,-2.577,0.758,-0.936
H2,-3.644,0.787,-0.771
H3,-0.393,-2.616,-1.047
H4,2.227,0.526,2.924
H5,-0.160,-0.162,3.037
O6,1.917,-2.625,0.620
C7,0.486,-0.424,2.200
C8,1.655,0.501,1.991
N9,0.179,-1.445,1.524
C10,-0.494,-0.476,-1.051
C11,0.272,-1.761,-0.903
H12,2.860,-0.667,1.017
H13,1.262,1.507,1.833
H14,-2.399,-1.344,-0.584
H15,1.240,0.695,-1.523
C16,-0.520,1.909,-1.473
C17,0.170,0.708,-1.370
C18,0.921,-1.952,0.457
Cl19,-2.760,3.415,-1.378
C20,-1.892,1.922,-1.252
H21,-0.007,2.825,-1.725
C22,-1.871,-0.435,-0.837
O23,2.457,0.197,0.882
H24,1.071,-1.842,-1.637

Bonds of each atom but hydrogen, with their lengths:
C1: H2 1.080, C20 1.387, C22 1.390
O6: C18 1.213
C7: H5 1.089, C8 1.505, N9 1.262
C8: H4 1.095, C7 1.505, H13 1.092, O23 1.402
N9: C7 1.262, C18 1.395
C10: C11 1.503, C17 1.394, C22 1.394
C11: H3 1.093, C10 1.503, C18 1.519, H24 1.088
C16: C17 1.389, C20 1.390, H21 1.080
C17: C10 1.394, H15 1.081, C16 1.389
C18: O6 1.213, N9 1.395, C11 1.519
Cl19: C20 1.732
C20: C1 1.387, C16 1.390, Cl19 1.732
C22: C1 1.390, C10 1.394, H14 1.081
O23: C8 1.402, H12 0.963

Double bonds: O6=C18, C7=N9
Aromatic bonds: C1:C20, C1:C22, C10:C17, C10:C22, C16:C17, C16:C20

SMILES: O=C(Cc1ccc(Cl)cc1)/N=C\CO

Atoms in the order of the SMILES: O6, C18, C11, C10, C17, C16, C20, Cl19, C1, C22, N9, C7, C8, O23

---

atom,x (Å),y (Å),z (Å)
H1,-1.814,1.254,-1.537
F2,1.314,-0.525,4.086
C3,0.598,-0.653,1.875
C4,1.324,-0.073,2.828
H5,-1.661,0.989,-3.301
H6,-0.014,-1.510,2.123
S7,0.116,-0.007,-2.117
H8,-2.249,-0.334,-2.258
C9,0.622,-0.152,0.516
C10,-0.083,-0.678,-0.490
H11,-0.721,-1.548,-0.397
O12,0.939,1.217,-1.987
H13,1.249,0.705,0.288
H14,1.969,0.783,2.693
C15,-1.588,0.531,-2.318

Bonds of each atom but hydrogen, with their lengths:
F2: C4 1.337
C3: C4 1.331, H6 1.082, C9 1.449
C4: F2 1.337, C3 1.331, H14 1.080
S7: C10 1.771, O12 1.481, C15 1.798
C9: C3 1.449, C10 1.336, H13 1.086
C10: S7 1.771, C9 1.336, H11 1.083
O12: S7 1.481
C15: H1 1.088, H5 1.087, S7 1.798, H8 1.090

Double bonds: C3=C4, S7=O12, C9=C10

SMILES: C[S@@](=O)/C=C/C=C/F

Atoms in the order of the SMILES: C15, S7, O12, C10, C9, C3, C4, F2

---

atom,x (Å),y (Å),z (Å)
H1,-3.730,-0.715,1.402
H2,3.407,-2.828,-1.475
C3,1.288,1.825,1.865
H4,1.397,1.087,2.668
C5,2.356,-2.126,0.262
C6,1.859,0.176,-1.203
H7,-1.006,1.234,-2.138
H8,-1.378,1.578,1.600
H9,1.244,-1.189,1.831
O10,2.545,2.356,1.490
C11,-3.710,-0.057,0.532
H12,2.971,-0.768,-2.777
C13,1.352,0.073,0.092
H14,-1.417,-2.358,0.090
H15,2.548,-3.020,0.838
C16,1.622,-1.089,0.821
H17,-2.198,-2.064,-1.463
H18,1.669,1.076,-1.774
H19,-4.425,-0.445,-0.194
H20,-4.060,0.926,0.852
C21,0.536,1.193,0.696
H22,3.062,1.640,1.111
H23,-2.712,0.890,-2.405
C24,-0.856,0.728,1.145
H25,-2.239,2.224,-1.355
C26,2.840,-2.019,-1.039
H27,0.424,1.968,-0.068
C28,2.593,-0.863,-1.769
H29,0.713,2.662,2.259
C30,-1.984,1.206,-1.655
H31,-0.493,-1.658,-1.237
Si32,-1.989,0.040,-0.195
H33,-0.758,-0.018,1.941
C34,-1.470,-1.666,-0.753

Bonds of each atom but hydrogen, with their lengths:
C3: H4 1.096, O10 1.415, C21 1.527, H29 1.089
C5: H15 1.081, C16 1.388, C26 1.392
C6: C13 1.395, H18 1.083, C28 1.392
O10: C3 1.415, H22 0.961
C11: H1 1.091, H19 1.090, H20 1.091, Si32 1.871
C13: C6 1.395, C16 1.398, C21 1.512
C16: C5 1.388, H9 1.083, C13 1.398
C21: C3 1.527, C13 1.512, C24 1.535, H27 1.094
C24: H8 1.096, C21 1.535, Si32 1.885, H33 1.095
C26: H2 1.080, C5 1.392, C28 1.389
C28: C6 1.392, H12 1.081, C26 1.389
C30: H7 1.091, H23 1.092, H25 1.091, Si32 1.868
Si32: C11 1.871, C24 1.885, C30 1.868, C34 1.868
C34: H14 1.092, H17 1.092, H31 1.090, Si32 1.868

Aromatic bonds: C5:C16, C5:C26, C6:C13, C6:C28, C13:C16, C26:C28

SMILES: C[Si](C)(C)C[C@@H](CO)c1ccccc1

Atoms in the order of the SMILES: C34, Si32, C11, C30, C24, C21, C3, O10, C13, C6, C28, C26, C5, C16

---

atom,x (Å),y (Å),z (Å)
C1,-2.920,0.300,0.827
C2,-2.338,-0.851,0.327
C3,-2.236,1.501,0.940
F4,-4.197,0.254,1.217
C5,-1.011,-0.797,-0.082
C6,-0.295,0.398,0.020
C7,-0.914,1.542,0.533
H8,-2.916,-1.759,0.258
H9,-2.740,2.368,1.339
C10,3.306,-0.826,-0.624
F11,3.312,-1.034,0.720
C12,1.123,0.500,-0.364
F13,3.829,-1.904,-1.222
H14,-0.546,-1.681,-0.486
H15,-0.341,2.455,0.608
O16,1.342,-1.347,-1.902
O17,1.796,1.502,-0.217
H18,3.909,0.050,-0.846
C19,1.839,-0.667,-1.046

Bonds of each atom but hydrogen, with their lengths:
C1: C2 1.383, C3 1.387, F4 1.336
C2: C1 1.383, C5 1.390, H8 1.079
C3: C1 1.387, C7 1.384, H9 1.079
F4: C1 1.336
C5: C2 1.390, C6 1.397, H14 1.077
C6: C5 1.397, C7 1.398, C12 1.473
C7: C3 1.384, C6 1.398, H15 1.081
C10: F11 1.360, F13 1.339, H18 1.086, C19 1.535
F11: C10 1.360
C12: C6 1.473, O17 1.216, C19 1.530
F13: C10 1.339
O16: C19 1.201
O17: C12 1.216
C19: C10 1.535, C12 1.530, O16 1.201

Double bonds: C12=O17, O16=C19
Aromatic bonds: C1:C2, C1:C3, C2:C5, C3:C7, C5:C6, C6:C7

SMILES: O=C(C(=O)C(F)F)c1ccc(F)cc1

Atoms in the order of the SMILES: O17, C12, C19, O16, C10, F13, F11, C6, C5, C2, C1, F4, C3, C7

---

atom,x (Å),y (Å),z (Å)
H1,1.295,0.385,-1.629
H2,2.553,0.727,1.207
C3,1.304,0.729,-0.604
O4,-1.514,-0.236,-1.779
H5,-2.838,0.081,0.675
O6,-0.209,0.981,1.245
H7,-1.952,-1.191,1.577
C8,-2.347,-0.884,0.613
H9,3.487,0.562,-0.383
O10,-0.294,-2.018,-0.548
O11,1.913,1.987,-0.366
C12,2.574,0.834,0.130
C13,0.073,0.469,0.199
H14,-3.019,-1.638,0.210
S15,-1.028,-0.786,-0.548

Bonds of each atom but hydrogen, with their lengths:
C3: H1 1.081, O11 1.418, C12 1.471, C13 1.493
O4: S15 1.433
O6: C13 1.198
C8: H5 1.085, H7 1.086, H14 1.087, S15 1.760
O10: S15 1.434
O11: C3 1.418, C12 1.419
C12: H2 1.083, C3 1.471, H9 1.082, O11 1.419
C13: C3 1.493, O6 1.198, S15 1.829
S15: O4 1.433, C8 1.760, O10 1.434, C13 1.829

Double bonds: O4=S15, O6=C13, O10=S15

SMILES: CS(=O)(=O)C(=O)[C@@H]1CO1

Atoms in the order of the SMILES: C8, S15, O4, O10, C13, O6, C3, C12, O11